Computed conformers (gas phase, atoms numbered as in the SMILES, hydrogens last, machine-learned potential, ±0.4 kJ/mol):

**CSCC(=O)CC(F)F**

| conformer | shape | ΔE (kJ/mol) |
| --- | --- | --- |
| 1 | C1-S2-C3-C4 61°; S2-C3-C4-O5 -106°; C3-C4-C6-C7 -149°; C4-C6-C7-F8 -174° | 0.0 |
| 2 | C1-S2-C3-C4 -69°; S2-C3-C4-O5 103°; C3-C4-C6-C7 -105°; C4-C6-C7-F8 -179° | 0.9 |
| 3 | C1-S2-C3-C4 -69°; S2-C3-C4-O5 96°; C3-C4-C6-C7 -175°; C4-C6-C7-F8 -170° | 2.1 |
| 4 | C1-S2-C3-C4 64°; S2-C3-C4-O5 -110°; C3-C4-C6-C7 30°; C4-C6-C7-F8 58° | 5.5 |

**N#CCNC(=O)[C@@H](CF)C(F)(F)F**

| conformer | shape | ΔE (kJ/mol) |
| --- | --- | --- |
| 1 | C2-C3-N4-C5 129°; C3-N4-C5-O6 -1°; N4-C5-C7-C8 -84°; C5-C7-C8-F9 60°; C5-C7-C10-F11 173° | 0.0 |
| 2 | C2-C3-N4-C5 103°; C3-N4-C5-O6 0°; N4-C5-C7-C8 -95°; C5-C7-C8-F9 60°; C5-C7-C10-F11 56° | 0.3 |
| 3 | C2-C3-N4-C5 -178°; C3-N4-C5-O6 -4°; N4-C5-C7-C8 140°; C5-C7-C8-F9 -69°; C5-C7-C10-F11 -65° | 1.5 |
| 4 | C2-C3-N4-C5 101°; C3-N4-C5-O6 1°; N4-C5-C7-C8 174°; C5-C7-C8-F9 -161°; C5-C7-C10-F11 -50° | 1.9 |
| 5 | C2-C3-N4-C5 81°; C3-N4-C5-O6 10°; N4-C5-C7-C8 70°; C5-C7-C8-F9 -73°; C5-C7-C10-F11 -68° | 2.6 |

**C=C[C@@H](OC/C=C/[S@@](C)=O)C1CC1**

| conformer | shape | ΔE (kJ/mol) |
| --- | --- | --- |
| 1 | C1-C2-C3-O4 123°; C2-C3-O4-C5 -67°; C3-O4-C5-C6 -177°; O4-C5-C6-C7 0°; C6-C7-S8-C9 -118° | 0.0 |
| 2 | C1-C2-C3-O4 -139°; C2-C3-O4-C5 69°; C3-O4-C5-C6 -174°; O4-C5-C6-C7 -1°; C6-C7-S8-C9 -118° | 5.9 |
| 3 | C1-C2-C3-O4 8°; C2-C3-O4-C5 79°; C3-O4-C5-C6 -166°; O4-C5-C6-C7 1°; C6-C7-S8-C9 -119° | 6.0 |
| 4 | C1-C2-C3-O4 -9°; C2-C3-O4-C5 -83°; C3-O4-C5-C6 -86°; O4-C5-C6-C7 -11°; C6-C7-S8-C9 125° | 7.8 |

**C=C[C@@H](OC/C=C/[S@](C)=O)C1CC1**

| conformer | shape | ΔE (kJ/mol) |
| --- | --- | --- |
| 1 | C1-C2-C3-O4 120°; C2-C3-O4-C5 -75°; C3-O4-C5-C6 -85°; O4-C5-C6-C7 -9°; C6-C7-S8-C9 117° | 0.0 |
| 2 | C1-C2-C3-O4 120°; C2-C3-O4-C5 -74°; C3-O4-C5-C6 -82°; O4-C5-C6-C7 -4°; C6-C7-S8-C9 118° | 0.1 |
| 3 | C1-C2-C3-O4 128°; C2-C3-O4-C5 -70°; C3-O4-C5-C6 -179°; O4-C5-C6-C7 0°; C6-C7-S8-C9 117° | 2.0 |
| 4 | C1-C2-C3-O4 125°; C2-C3-O4-C5 -75°; C3-O4-C5-C6 -84°; O4-C5-C6-C7 -6°; C6-C7-S8-C9 118° | 4.6 |
| 5 | C1-C2-C3-O4 -1°; C2-C3-O4-C5 -142°; C3-O4-C5-C6 82°; O4-C5-C6-C7 3°; C6-C7-S8-C9 118° | 4.9 |